**Enthalpies of homolysis of C=CC(=O)OCS, calculated (gas phase, 298.15 K, ±0.4 kcal/mol)**

bond,radicals formed,enthalpy of homolysis (kcal/mol)
C-C,vinyl radical ([CH]=C) + O=[C]OCS,105.6
C-O,C=C[C]=O + [O]CS,99.1
C-O,C=CC([O])=O + [CH2]S,83.6
C-S,[CH2]OC(=O)C=C + sulfanyl radical ([SH]),74.1
C-H,[CH]=CC(=O)OCS + hydrogen atom ([H]),112.4
C-H,C=[C]C(=O)OCS + hydrogen atom ([H]),112.5
C-H,C=CC(=O)O[CH]S + hydrogen atom ([H]),97.2
S-H,C=CC(=O)OC[S] + hydrogen atom ([H]),87.9